Calculated geometry (gas phase, Å, at the energy minimum)

24
C8H14O2
C -0.322 0.199 -1.011
H -1.978 2.304 1.178
C 1.086 -1.874 -0.461
H -0.741 2.856 -1.608
C -0.213 -1.103 -0.260
H 0.885 -2.931 -0.303
H 2.611 -1.417 2.634
C 2.022 -1.990 1.926
O 2.819 -0.431 0.301
H -2.462 2.898 -1.228
H 1.494 -1.689 -1.452
C 2.075 -1.347 0.569
H 2.417 -3.004 1.854
H -1.064 0.850 1.574
H 0.647 0.705 -0.948
H -2.364 0.511 -0.507
C -1.168 1.654 0.847
C -1.645 2.247 -1.540
H 0.986 -2.071 2.256
C -1.451 1.108 -0.547
H -1.873 1.873 -2.538
H -0.247 2.241 0.845
O -1.069 -1.520 0.488
H -0.444 -0.068 -2.067
SMILES: CC(=O)CC(=O)CC(C)C

18
C6H7F3O2
F -1.555 0.278 -1.067
F -2.958 -1.349 -0.938
H 0.801 3.240 0.746
H 2.211 -0.242 0.135
C -1.660 -1.049 -0.887
O 1.112 -2.309 0.933
C 1.054 2.423 0.079
O 0.018 1.039 1.721
C -1.048 -1.503 0.409
C 0.663 1.113 0.699
C 1.137 -0.136 -0.025
F -1.072 -1.628 -1.944
H 0.975 -0.017 -1.097
H -1.317 -2.544 0.568
H 2.119 2.434 -0.149
C 0.468 -1.397 0.472
H 0.518 2.539 -0.864
H -1.466 -0.892 1.208
SMILES: CC(=O)CC(=O)CC(F)(F)F